## Tautomeric equilibria (calculated, isolated molecules, 298.15 K, ±0.7 kcal/mol)

tautomer A: tautomer B; ΔH (A to B) (kcal/mol); ΔG (A to B) (kcal/mol)
COC(=O)c1cc2cccc(OC(C)=O)c2[nH]1: C=C(O)Oc1cccc2c1=NC(=C(O)OC)C=2; 55.7; 57.0
COC(=O)c1cc2cccc(OC(C)=O)c2[nH]1: C=C(O)Oc1cccc2cc(C(=O)OC)[nH]c12; 24.2; 24.7
COC(=O)c1cc2cccc(OC(C)=O)c2[nH]1: C=C(O)Oc1cccc2c1=NC(C(=O)OC)C=2; 57.5; 58.5
COC(=O)c1cc2cccc(OC(C)=O)c2[nH]1: COC(=O)C1C=c2cccc(OC(C)=O)c2=N1; 35.2; 35.1